Calculated conformers of CP(C)[C@H]1CC[C@@H](Oc2ccccc2)C1 (isolated molecules, atoms numbered as in the SMILES, hydrogens last, machine-learned potential, ±0.004 eV)

conformer: shape | energy above the lowest (eV)
1: C1-P2-C4-C5 -176°; C6-C7-O8-C9 -175°; C7-O8-C9-C10 -176° | 0.000
2: C1-P2-C4-C5 72°; C6-C7-O8-C9 -174°; C7-O8-C9-C10 -178° | 0.008
3: C1-P2-C4-C5 173°; C6-C7-O8-C9 -77°; C7-O8-C9-C10 2° | 0.021
4: C1-P2-C4-C5 72°; C6-C7-O8-C9 -169°; C7-O8-C9-C10 -177° | 0.056